Calculated enthalpies of isomers (gas phase, 298.15 K)

**C6H3BrN2 (±0.4 kcal/mol)**

isomer: ΔH relative to the lowest isomer listed (kcal/mol)
- N#Cc1cccnc1Br: 0.0
- C#Cc1ncc(Br)cn1: 38.2
- N#Cc1cc(Br)ccn1: 1.0

**C7H11BrO (±0.19 kcal/mol)**

- CC(C)/C=C\[C@@H](Br)C=O: 1.3
- CC(C)/C=C/[C@@H](Br)C=O: 0.0

**C10H20N8O2 (±0.3 kcal/mol)**

- C[C@@]1(OC/N=N/c2cnn[nH]2)CCOC[C@@H](N)[C@H]1NN: 5.1
- C[C@@]1(OC/N=N/c2cnn[nH]2)CCOC[C@H](N)[C@H]1NN: 1.1
- C[C@@]1(OC/N=N/c2cnn[nH]2)CCOC[C@@H](N)[C@@H]1NN: 0.0
- C[C@@]1(OC/N=N/c2cnn[nH]2)CCOC[C@H](N)[C@@H]1NN: 2.9